Computed enthalpies of isomers (gas phase, 298.15 K, machine-learned potential, ±0.8 kcal/mol)

C10H14ClN

| isomer | ΔH relative to the lowest isomer listed (kcal/mol) |
| --- | --- |
| CC(C)(C)c1cccnc1CCl | 6.3 |
| CC(C)c1cccc(NCCl)c1 | 0.0 |
| NCCC[C@@H](Cl)c1ccccc1 | 3.8 |
| CC(C)CNc1cccc(Cl)c1 | 2.7 |
| CN(C)[C@@H](CCl)c1ccccc1 | 15.7 |
| C=C[C@@H](CCl)C[C@@H](C=C)CC#N | 34.5 |

C14H21N3O4S2

| isomer | ΔH relative to the lowest isomer listed (kcal/mol) |
| --- | --- |
| C[C@@](COC(=O)c1ccncc1)(CS(N)(=O)=O)N1CC[C@H](S)C1 | 0.0 |
| CSCSc1ncncc1O[C@@]12NCOC[C@@]1(O)CCCCO2 | 13.4 |
| CC(C)(C[N+](=O)[O-])c1cccc(S(N)(=O)=O)c1N[C@@H]1CCSC1 | 59.6 |